Bond dissociation enthalpy by substituent (computed, isolated molecules, 298.15 K, machine-learned potential, ±0.5 kcal/mol):

substituent,molecule,product,bond dissociation enthalpy (kcal/mol)
cyclopropyl,Fc1cc(C2CC2)[nH]n1,Fc1[c]c(C2CC2)[nH]n1 + [H],121.9
carboxymethyl,O=C(O)Cc1cc(F)n[nH]1,O=C(O)Cc1[c]c(F)n[nH]1 + [H],122.0
acetamido,CC(=O)Nc1cc(F)n[nH]1,CC(=O)Nc1[c]c(F)n[nH]1 + [H],122.3
H,Fc1cc[nH]n1,Fc1[c]c[nH]n1 + [H],122.4
mercapto,Fc1cc(S)[nH]n1,Fc1[c]c(S)[nH]n1 + [H],122.8
acetoxy,CC(=O)Oc1cc(F)n[nH]1,CC(=O)Oc1[c]c(F)n[nH]1 + [H],123.1
bromo,Fc1cc(Br)[nH]n1,Fc1[c]c(Br)[nH]n1 + [H],123.3
cyano,N#Cc1cc(F)n[nH]1,N#Cc1[c]c(F)n[nH]1 + [H],123.5

substituent,molecule,product,bond dissociation enthalpy (kcal/mol)
H,CC(=O)OCCCCl,CC(=O)OC[CH]CCl + [H],99.7
cyclopropyl,CC(=O)OC(CCCl)C1CC1,CC(=O)OC([CH]CCl)C1CC1 + [H],99.9
propargyl,C#CCC(CCCl)OC(C)=O,C#CCC([CH]CCl)OC(C)=O + [H],100.0
amino,CC(=O)OC(N)CCCl,CC(=O)OC(N)[CH]CCl + [H],100.0
cyano,CC(=O)OC(C#N)CCCl,CC(=O)OC(C#N)[CH]CCl + [H],100.9
hydroxy,CC(=O)OC(O)CCCl,CC(=O)OC(O)[CH]CCl + [H],101.2

substituent,molecule,product,bond dissociation enthalpy (kcal/mol)
tert-butyl,CC(C)(C)c1cc(S)n[nH]1,CC(C)(C)c1[c]c(S)n[nH]1 + [H],120.7
propargyl,C#CCc1cc(S)n[nH]1,C#CCc1[c]c(S)n[nH]1 + [H],121.1
vinyl,C=Cc1cc(S)n[nH]1,C=Cc1[c]c(S)n[nH]1 + [H],121.2
acetamido,CC(=O)Nc1cc(S)n[nH]1,CC(=O)Nc1[c]c(S)n[nH]1 + [H],121.3
H,Sc1cc[nH]n1,Sc1[c]c[nH]n1 + [H],121.4
mercapto,Sc1cc(S)[nH]n1,Sc1[c]c(S)[nH]n1 + [H],121.7
methoxycarbonyl,COC(=O)c1cc(S)n[nH]1,COC(=O)c1[c]c(S)n[nH]1 + [H],122.0
bromo,Sc1cc(Br)[nH]n1,Sc1[c]c(Br)[nH]n1 + [H],122.2